# Conformers (computed, gas phase, atoms numbered as in the SMILES, hydrogens last, ±0.004 eV)

## C=C(C)[C@@H]1CC[C@H]1B(O)O

conformer: shape | energy above the lowest (eV)
1: C1-C2-C4-C5 113°; C6-C7-B8-O9 151°; C7-B8-O9-H22 0°; C7-B8-O10-H23 180° | 0.000
2: C1-C2-C4-C5 -10°; C6-C7-B8-O9 118°; C7-B8-O9-H22 3°; C7-B8-O10-H23 0° | 0.140
3: C1-C2-C4-C5 119°; C6-C7-B8-O9 46°; C7-B8-O9-H22 179°; C7-B8-O10-H23 -178° | 0.156
4: C1-C2-C4-C5 -123°; C6-C7-B8-O9 36°; C7-B8-O9-H22 177°; C7-B8-O10-H23 -177° | 0.194

## CC(C)(C)[C@@H]1CCCC[C@@H]1C(=O)O

1: C1-C2-C5-C6 -65°; C9-C10-C11-O12 -63°; C10-C11-O13-H33 -178°; C2 on C5 equatorial; C11 on C10 axial | 0.000
2: C1-C2-C5-C6 -66°; C9-C10-C11-O12 117°; C10-C11-O13-H33 179°; C2 on C5 equatorial; C11 on C10 axial | 0.043
3: C1-C2-C5-C6 69°; C9-C10-C11-O12 -75°; C10-C11-O13-H33 -177° | 0.243
4: C1-C2-C5-C6 62°; C9-C10-C11-O12 112°; C10-C11-O13-H33 178° | 0.288

## CC(C)(C)[C@@H]1CCCC[C@H]1C(=O)O

1: C1-C2-C5-C6 70°; C9-C10-C11-O12 67°; C10-C11-O13-H33 176°; C2 on C5 equatorial; C11 on C10 equatorial | 0.000
2: C1-C2-C5-C6 175°; C9-C10-C11-O12 90°; C10-C11-O13-H33 176° | 0.100
3: C1-C2-C5-C6 -168°; C9-C10-C11-O12 116°; C10-C11-O13-H33 180° | 0.122
4: C1-C2-C5-C6 174°; C9-C10-C11-O12 82°; C10-C11-O13-H33 176° | 0.141
5: C1-C2-C5-C6 -51°; C9-C10-C11-O12 68°; C10-C11-O13-H33 -3°; C2 on C5 equatorial; C11 on C10 equatorial | 0.214

## O=C(O)c1cnc(Oc2cc[nH]c2)cc1C(=O)O[C@@H]1CCSC1

1: O1-C2-O3-H24 16°; O1-C2-C4-C5 47°; N6-C7-O8-C9 0°; C7-O8-C9-C10 -179°; C14-C15-C16-O17 41° | 0.000
2: O1-C2-O3-H24 16°; O1-C2-C4-C5 48°; N6-C7-O8-C9 3°; C7-O8-C9-C10 72°; C14-C15-C16-O17 40° | 0.031
3: O1-C2-O3-H24 16°; O1-C2-C4-C5 50°; N6-C7-O8-C9 174°; C7-O8-C9-C10 -74°; C14-C15-C16-O17 39° | 0.056
4: O1-C2-O3-H24 0°; O1-C2-C4-C5 -155°; N6-C7-O8-C9 4°; C7-O8-C9-C10 67°; C14-C15-C16-O17 61° | 0.125
5: O1-C2-O3-H24 -2°; O1-C2-C4-C5 163°; N6-C7-O8-C9 0°; C7-O8-C9-C10 76°; C14-C15-C16-O17 -62° | 0.185

## CC#C[C@@H](C=O)/C=C/[C@H]1CO1

1: C3-C4-C5-O6 -131°; C3-C4-C7-C8 -7°; C7-C8-C9-C10 -69° | 0.000
2: C3-C4-C5-O6 -134°; C3-C4-C7-C8 -8°; C7-C8-C9-C10 -70° | 0.000
3: C3-C4-C5-O6 -128°; C3-C4-C7-C8 131°; C7-C8-C9-C10 -72° | 0.045
4: C3-C4-C5-O6 131°; C3-C4-C7-C8 121°; C7-C8-C9-C10 -68° | 0.056
5: C3-C4-C5-O6 -139°; C3-C4-C7-C8 -6°; C7-C8-C9-C10 38° | 0.070

## CC#C[C@@H](C=O)/C=C\[C@H]1CO1

1: C3-C4-C5-O6 -134°; C3-C4-C7-C8 163°; C7-C8-C9-C10 146° | 0.000
2: C3-C4-C5-O6 129°; C3-C4-C7-C8 99°; C7-C8-C9-C10 -60° | 0.047
3: C3-C4-C5-O6 131°; C3-C4-C7-C8 123°; C7-C8-C9-C10 -82° | 0.053
4: C3-C4-C5-O6 129°; C3-C4-C7-C8 94°; C7-C8-C9-C10 149° | 0.056
5: C3-C4-C5-O6 138°; C3-C4-C7-C8 127°; C7-C8-C9-C10 89° | 0.114